Enthalpies of isomers, computed (gas phase, 298.15 K)

**C5H8O2S (±1.5 kJ/mol)**

isomer                  ΔH relative to the lowest isomer listed (kJ/mol)
C=CCSCC(=O)O            0
O=C[C@@H]1CS[C@H](O)C1  14
CCC(=O)C(=O)CS          18
C=C/C=C/S(C)(=O)=O      124
CS/C=C/OCC=O            139
O=CCSC[C@@H]1CO1        149

**C13H21NSi (±3 kJ/mol)**

isomer                                   ΔH relative to the lowest isomer listed (kJ/mol)
CCc1cccc2c1C[C@@H]([Si](C)(C)C)N2        0
C[Si](C)(C)[C@@H]1CC[C@H]1c1ccc(N)cc1    62
CN(C)/C=C/c1cccc([Si](C)(C)C)c1          79
C[C@@H](c1ccccc1)[C@@]1([Si](C)(C)C)CN1  105

**C6H8FN3O3S (±1 kJ/mol)**

isomer                              ΔH relative to the lowest isomer listed (kJ/mol)
NS(=O)(=O)[C@@H]1Cc2nonc2C[C@@H]1F  0
NS(=O)(=O)[C@@H]1Cc2nonc2C[C@H]1F   0